Distorted molecules, computed positions (bohr), displacements from the relaxed shape (bohr), forces (hartree/bohr, ±0.00018) and work on the way back, half of force times distance (hartree). Atoms in the order of the SMILES, hydrogens last

## CP(C)CN(C=O)CC#N

C1: at (-0.381, -4.216, 0.909); moved by (-0.017, 0.025, 0.053); force (0.0459, 0.0002, -0.0407); work (0.0015)
P2: at (-2.296, -1.473, 0.007); moved by (0.003, 0.022, 0.009); force (0.0076, -0.0084, -0.0013); work (0.0001)
C3: at (-3.315, -2.568, -3.097); moved by (0.141, -0.057, 0.009); force (-0.0422, -0.0049, 0.0157); work (0.0028)
C4: at (0.248, 0.688, -1.099); moved by (-0.032, 0.089, 0.041); force (0.0137, -0.0364, -0.0099); work (0.0020)
N5: at (1.539, 1.846, 0.953); moved by (-0.126, 0.101, 0.024); force (0.0664, -0.0514, 0.0048); work (0.0067)
C6: at (4.089, 1.065, 1.523); moved by (0.015, 0.007, 0.007); force (-0.0132, 0.0024, 0.0058); work (0.0001)
O7: at (5.364, 1.841, 3.284); moved by (0.065, -0.076, 0.033); force (-0.0207, -0.0014, -0.0169); work (0.0009)
C8: at (0.278, 3.576, 2.498); moved by (-0.158, -0.091, 0.068); force (0.1046, 0.0879, -0.0446); work (0.0138)
C9: at (-0.161, 5.868, 0.730); moved by (-0.001, -0.034, -0.160); force (0.0143, -0.0940, 0.0864); work (0.0053)
N10: at (-0.623, 7.656, -0.288); moved by (0.041, 0.053, 0.095); force (-0.0199, 0.0846, -0.0564); work (0.0008)
H11: at (0.994, -4.859, -0.740); moved by (0.162, 0.004, -0.033); force (-0.0306, 0.0127, 0.0272); work (0.0029)
H12: at (0.928, -3.852, 2.440); moved by (0.103, -0.085, -0.029); force (-0.0040, 0.0031, 0.0087); work (0.0005)
H13: at (-1.561, -5.776, 1.349); moved by (0.029, 0.017, -0.072); force (-0.0109, -0.0143, 0.0065); work (0.0005)
H14: at (-4.709, -4.137, -2.863); moved by (0.068, -0.068, -0.009); force (0.0112, 0.0102, 0.0019); work (0.0000)
H15: at (-1.910, -3.236, -4.353); moved by (0.014, -0.104, -0.013); force (0.0185, -0.0008, -0.0121); work (-0.0002)
H16: at (-4.452, -1.030, -3.863); moved by (0.017, -0.064, 0.149); force (0.0044, 0.0002, -0.0084); work (0.0006)
H17: at (-0.630, 2.053, -2.270); moved by (-0.103, -0.030, 0.061); force (-0.0087, 0.0195, -0.0138); work (0.0003)
H18: at (1.670, -0.348, -2.323); moved by (0.057, 0.126, -0.028); force (-0.0158, 0.0096, 0.0143); work (0.0000)
H19: at (4.906, -0.456, 0.239); moved by (0.100, -0.059, 0.013); force (-0.0183, 0.0189, 0.0063); work (0.0014)
H20: at (-1.372, 3.105, 3.213); moved by (-0.054, 0.159, -0.023); force (-0.0770, -0.0315, 0.0369); work (0.0008)
H21: at (1.767, 4.192, 3.922); moved by (0.044, 0.005, -0.026); force (-0.0253, -0.0061, -0.0104); work (0.0004)

Sum of the work: 0.0412 hartree. Energy above the relaxed shape: 0.0420 hartree

## Cc1ccc(/C(O)=C\C(=O)CP(C)C)cc1

C1: at (2.386, 5.641, -7.129); moved by (0.049, 0.001, -0.090); force (-0.0428, 0.0929, 0.0938); work (0.0052)
C2: at (0.920, 4.799, -4.622); moved by (-0.148, 0.184, 0.095); force (0.0738, 0.0457, -0.1430); work (0.0080)
C3: at (-0.962, 3.261, -4.843); moved by (0.026, 0.293, 0.086); force (-0.1466, -0.1337, -0.0755); work (0.0247)
C4: at (-2.221, 1.981, -2.950); moved by (-0.057, -0.001, -0.139); force (0.0898, 0.1315, 0.0609); work (0.0069)
C5: at (-1.503, 3.006, -0.346); moved by (-0.180, 0.358, 0.055); force (-0.1121, -0.1717, -0.0650); work (0.0224)
C6: at (-2.614, 1.593, 1.884); moved by (-0.025, -0.139, -0.025); force (0.0285, 0.1389, -0.0427); work (0.0095)
O7: at (-3.247, 3.491, 3.501); moved by (-0.012, -0.085, -0.081); force (-0.0138, 0.0735, 0.0179); work (0.0038)
C8: at (-2.948, -0.664, 2.618); moved by (0.151, 0.002, 0.018); force (0.0171, -0.1137, -0.0331); work (-0.0009)
C9: at (-2.142, -3.169, 1.247); moved by (0.146, -0.201, -0.029); force (-0.0066, 0.0679, -0.0252); work (0.0069)
O10: at (-1.332, -3.190, -0.943); moved by (0.077, -0.189, -0.084); force (-0.0062, 0.0016, 0.0208); work (0.0013)
C11: at (-2.450, -5.430, 2.702); moved by (0.036, -0.061, -0.088); force (0.0972, 0.0798, 0.0413); work (0.0025)
P12: at (0.669, -6.184, 4.306); moved by (0.131, 0.133, -0.033); force (-0.0655, -0.0332, 0.0310); work (0.0070)
C13: at (1.887, -3.305, 5.281); moved by (0.086, -0.047, -0.120); force (-0.0239, 0.0645, 0.0565); work (0.0059)
C14: at (2.322, -6.701, 1.665); moved by (-0.215, 0.082, 0.115); force (0.0886, -0.0569, -0.1032); work (0.0178)
C15: at (0.490, 4.285, -0.199); moved by (-0.216, -0.031, -0.030); force (0.1193, 0.1105, -0.0258); work (0.0142)
C16: at (1.695, 5.426, -2.470); moved by (-0.201, 0.157, -0.162); force (0.0478, 0.0173, 0.1657); work (0.0169)
H17: at (3.975, 6.968, -6.504); moved by (0.006, 0.181, 0.043); force (-0.0212, -0.0203, -0.0139); work (0.0022)
H18: at (2.993, 4.188, -8.128); moved by (0.022, 0.080, 0.133); force (0.0266, -0.0668, -0.0461); work (0.0054)
H19: at (0.903, 6.754, -8.068); moved by (-0.136, -0.052, 0.064); force (0.0128, -0.0029, -0.0094); work (0.0011)
H20: at (-1.741, 2.551, -6.849); moved by (-0.083, 0.114, -0.061); force (0.0273, 0.0210, 0.0392); work (0.0011)
H21: at (-3.413, 0.587, -3.088); moved by (0.308, -0.093, -0.082); force (-0.0663, -0.0696, -0.0135); work (0.0064)
H22: at (-3.055, 5.406, 2.793); moved by (-0.063, 0.220, 0.017); force (-0.0049, -0.0847, 0.0172); work (0.0090)
H23: at (-3.873, -0.887, 4.309); moved by (0.162, 0.013, -0.093); force (-0.0185, -0.0066, 0.0398); work (0.0034)
H24: at (-2.974, -6.738, 1.612); moved by (-0.001, 0.187, 0.081); force (-0.0357, -0.1140, -0.0814); work (0.0139)
H25: at (-3.564, -5.173, 4.154); moved by (0.352, 0.055, -0.108); force (-0.0671, 0.0125, 0.0721); work (0.0154)
H26: at (0.575, -2.442, 6.996); moved by (-0.011, 0.000, 0.149); force (0.0304, -0.0189, -0.0470); work (0.0037)
H27: at (3.612, -3.694, 6.260); moved by (-0.035, -0.091, 0.014); force (0.0144, -0.0053, 0.0058); work (0.0000)
H28: at (2.311, -1.829, 3.899); moved by (0.294, 0.075, 0.036); force (-0.0069, -0.0014, -0.0007); work (0.0011)
H29: at (4.321, -7.156, 2.243); moved by (-0.158, -0.117, 0.057); force (-0.0128, 0.0066, 0.0000); work (-0.0006)
H30: at (1.944, -8.607, 0.536); moved by (-0.012, -0.111, -0.031); force (-0.0050, 0.0391, 0.0272); work (0.0026)
H31: at (2.625, -5.260, 0.129); moved by (0.192, -0.066, -0.115); force (-0.0136, -0.0063, 0.0183); work (0.0021)
H32: at (1.400, 4.702, 1.531); moved by (0.003, -0.121, -0.159); force (0.0052, 0.0042, 0.0189); work (0.0017)
H33: at (3.450, 6.478, -2.160); moved by (-0.046, -0.049, -0.061); force (-0.0091, -0.0014, -0.0009); work (-0.0003)

Sum of the work: 0.2205 hartree. Energy above the relaxed shape: 0.2136 hartree

## CC#C[C@H](Cl)COc1ccccc1

C1: at (-6.857, 7.241, -1.428); moved by (0.039, 0.001, 0.048); force (-0.0651, -0.0127, -0.0640); work (0.0028)
C2: at (-5.393, 5.000, -2.087); moved by (-0.032, -0.028, -0.028); force (0.0235, -0.0144, -0.0082); work (0.0001)
C3: at (-3.999, 3.238, -2.631); moved by (0.106, 0.043, -0.070); force (-0.0102, 0.0059, 0.0015); work (0.0005)
C4: at (-2.419, 0.922, -3.139); moved by (0.125, -0.074, -0.052); force (-0.0866, 0.0162, 0.0686); work (0.0078)
Cl5: at (-4.544, -1.647, -3.678); moved by (-0.064, 0.021, 0.226); force (-0.0003, -0.0046, -0.0106); work (0.0012)
C6: at (-1.052, 0.355, -0.767); moved by (-0.146, 0.000, 0.059); force (0.0865, 0.0098, -0.0679); work (0.0083)
O7: at (0.743, -1.505, -1.332); moved by (-0.062, 0.031, 0.251); force (-0.0390, -0.0070, -0.0628); work (0.0068)
C8: at (2.419, -2.458, 0.223); moved by (-0.004, -0.018, 0.017); force (-0.0244, 0.0549, 0.0145); work (0.0003)
C9: at (3.832, -4.238, -0.801); moved by (-0.220, 0.114, -0.203); force (0.1326, -0.0625, 0.0884); work (0.0271)
C10: at (6.118, -5.297, 1.059); moved by (0.345, 0.088, -0.022); force (-0.1270, 0.0461, -0.0978); work (0.0188)
C11: at (5.723, -4.539, 3.380); moved by (-0.167, -0.005, -0.191); force (0.1339, -0.0841, 0.0876); work (0.0193)
C12: at (4.326, -2.689, 4.195); moved by (0.061, -0.055, -0.157); force (-0.0836, 0.1184, 0.0777); work (0.0119)
C13: at (2.641, -1.313, 2.613); moved by (0.119, 0.258, -0.071); force (0.0624, -0.0886, 0.0078); work (0.0080)
H14: at (-6.004, 8.426, -0.191); moved by (-0.010, 0.042, -0.168); force (0.0287, 0.0287, 0.0456); work (0.0034)
H15: at (-7.293, 8.577, -3.127); moved by (-0.139, 0.171, 0.024); force (0.0106, -0.0303, 0.0221); work (0.0031)
H16: at (-8.805, 6.681, -0.739); moved by (-0.055, 0.009, 0.053); force (0.0245, 0.0062, -0.0033); work (0.0007)
H17: at (-1.332, 1.251, -4.645); moved by (0.010, -0.070, 0.079); force (0.0462, 0.0032, -0.0575); work (0.0022)
H18: at (-2.034, -0.145, 0.700); moved by (0.064, 0.145, -0.031); force (-0.0706, -0.0264, 0.0785); work (0.0054)
H19: at (0.046, 1.935, -0.324); moved by (-0.055, -0.130, -0.077); force (0.0118, 0.0372, 0.0122); work (0.0032)
H20: at (3.904, -5.154, -2.502); moved by (-0.027, -0.162, 0.031); force (-0.0145, -0.0074, -0.0442); work (-0.0001)
H21: at (7.004, -6.908, 0.487); moved by (-0.023, -0.041, 0.041); force (0.0316, -0.0344, -0.0140); work (-0.0001)
H22: at (7.231, -5.502, 4.951); moved by (-0.002, -0.158, 0.075); force (-0.0453, 0.0264, -0.0396); work (0.0035)
H23: at (4.341, -2.085, 6.360); moved by (0.007, -0.131, 0.083); force (0.0026, -0.0164, -0.0507); work (0.0010)
H24: at (1.283, -0.154, 3.335); moved by (0.006, -0.058, -0.005); force (-0.0283, 0.0357, 0.0160); work (0.0012)

Sum of the work: 0.1364 hartree. Energy above the relaxed shape: 0.1489 hartree

## CC(=O)O[C@H]1CSCS1

C1: at (4.754, 0.067, 2.653); moved by (0.095, 0.053, 0.027); force (-0.0800, -0.0199, -0.0282); work (0.0047)
C2: at (2.820, 0.779, 0.240); moved by (-0.296, -0.109, -0.184); force (0.2851, 0.0078, 0.0236); work (0.0448)
O3: at (3.898, 1.560, -1.618); moved by (-0.028, -0.145, -0.081); force (-0.0309, 0.0070, -0.0279); work (-0.0011)
O4: at (0.797, 0.482, 1.027); moved by (0.179, -0.167, 0.109); force (-0.2419, 0.0090, 0.0118); work (0.0218)
C5: at (-1.139, 1.622, -1.070); moved by (-0.102, 0.163, 0.001); force (-0.0373, -0.1299, 0.0246); work (0.0087)
C6: at (-1.335, -0.656, -3.130); moved by (-0.011, -0.066, -0.076); force (0.0420, 0.0901, -0.0125); work (0.0027)
S7: at (-3.163, -2.764, -1.730); moved by (0.217, 0.294, 0.110); force (-0.0484, -0.0880, 0.0306); work (0.0165)
C8: at (-4.779, -1.050, 0.803); moved by (-0.009, 0.178, 0.084); force (0.0269, -0.0421, 0.0381); work (0.0023)
S9: at (-4.218, 2.089, 0.150); moved by (-0.130, 0.017, -0.092); force (0.0157, 0.0332, 0.0075); work (0.0011)
H10: at (6.567, 0.206, 2.087); moved by (-0.083, 0.035, -0.081); force (0.0593, 0.0068, -0.0211); work (0.0015)
H11: at (4.302, -1.918, 3.078); moved by (0.123, 0.014, 0.000); force (0.0020, 0.0103, 0.0100); work (-0.0002)
H12: at (4.316, 1.395, 4.106); moved by (0.100, 0.230, -0.167); force (-0.0038, 0.0019, 0.0144); work (0.0012)
H13: at (-0.398, 3.183, -1.690); moved by (-0.086, -0.011, 0.212); force (0.0458, 0.0884, -0.0343); work (0.0061)
H14: at (0.578, -1.427, -3.616); moved by (0.071, -0.018, -0.111); force (-0.0179, 0.0100, 0.0062); work (0.0011)
H15: at (-2.226, 0.229, -4.822); moved by (-0.084, 0.003, -0.069); force (0.0097, -0.0068, 0.0090); work (0.0007)
H16: at (-6.729, -1.472, 0.599); moved by (0.083, -0.006, -0.100); force (-0.0183, -0.0004, -0.0013); work (0.0007)
H17: at (-4.164, -1.821, 2.868); moved by (-0.162, 0.039, 0.354); force (-0.0081, 0.0225, -0.0505); work (0.0078)

Sum of the work: 0.1204 hartree. Energy above the relaxed shape: 0.1191 hartree

## C#CC(=C)/C=C\N

C1: at (-3.341, -0.140, -3.358); moved by (-0.114, 0.087, -0.078); force (0.0844, 0.0491, 0.2248); work (0.0114)
C2: at (-2.489, -0.042, -1.156); moved by (-0.155, -0.010, 0.032); force (0.0215, 0.0112, -0.0169); work (0.0020)
C3: at (-1.061, 0.307, 1.530); moved by (0.254, 0.129, 0.210); force (-0.0914, -0.0010, -0.1219); work (0.0245)
C4: at (-2.764, 0.568, 3.231); moved by (0.187, 0.101, -0.025); force (-0.0800, -0.0030, 0.1374); work (0.0093)
C5: at (1.478, 0.402, 1.651); moved by (0.076, 0.367, -0.099); force (0.0256, -0.0153, -0.0293); work (0.0004)
C6: at (2.959, 0.062, -0.446); moved by (-0.333, 0.153, -0.492); force (0.0862, 0.0028, 0.5622); work (0.1524)
N7: at (3.350, 0.070, -2.489); moved by (0.186, 0.028, 0.061); force (-0.1090, 0.0284, -0.4073); work (0.0222)
H8: at (-3.854, -0.680, -4.912); moved by (0.185, -0.294, 0.196); force (-0.0597, -0.0514, -0.1651); work (0.0141)
H9: at (-2.413, 0.455, 5.454); moved by (-0.154, -0.160, 0.281); force (0.0090, 0.0094, -0.0500); work (0.0085)
H10: at (-4.870, 0.613, 3.116); moved by (0.092, 0.064, 0.179); force (0.0242, -0.0033, -0.0181); work (0.0006)
H11: at (1.926, 0.136, 3.600); moved by (-0.037, 0.091, -0.114); force (0.0310, 0.0025, 0.0029); work (0.0006)
H12: at (5.376, -0.118, 0.801); moved by (0.174, 0.081, 0.036); force (-0.0563, 0.0031, -0.0292); work (0.0053)
H13: at (1.361, -0.107, -3.129); moved by (-0.103, 0.135, 0.219); force (0.0462, 0.0033, -0.0373); work (0.0062)
H14: at (4.772, -0.635, -3.208); moved by (0.164, 0.121, 0.276); force (0.0683, -0.0359, -0.0522); work (0.0038)

Sum of the work: 0.2614 hartree. Energy above the relaxed shape: 0.2656 hartree